**Reaction energies, computed (isolated molecules, 298.15 K, from a machine-learned potential, ±2 kJ/mol)**

| reaction | reaction enthalpy (kJ/mol) | ΔG (kJ/mol) | log10 K |
| --- | --- | --- | --- |
| CC(C)CC(O)CC=NO + O → CC(C)CC(O)CC=O + NO | 45 | 39 | -6.8 |
| COC(O)CC(O)CC(C)C → CC(C)CC(O)CC=O + CO | 43 | -13 | 2.3 |
| CC(C)CC=CC=O + O → CC(C)CC(O)CC=O | -36 | 13 | -2.3 |
| CC(C)C=CCC=O + O → CC(C)CC(O)CC=O | -53 | -1 | 0.2 |
| CC(C)(Cl)CC(O)CC=O + Cl → CC(C)CC(O)CC=O + ClCl | 134 | 129 | -22.6 |
| CC(C)CC(O)C(Cl)C=O + Cl → CC(C)CC(O)CC=O + ClCl | 114 | 111 | -19.5 |
| CC(C)CC(=O)CC=O + [H][H] → CC(C)CC(O)CC=O | -72 | -33 | 5.8 |
| CC(C)CC(O)CC(O)O → CC(C)CC(O)CC=O + O | 30 | -18 | 3.2 |
| CC(C)CC=CF + O → CC(C)CC(O)CF | -45 | 2 | -0.4 |
| CC(C)CC(O)(Cl)CF + Cl → CC(C)CC(O)CF + ClCl | 135 | 130 | -22.7 |
| CC(C)CC(C)O + CF → CC(C)CC(O)CF + C | -27 | -22 | 3.8 |
| CC(C)C=CCF + O → CC(C)CC(O)CF | -49 | 1 | -0.1 |
| CC(C)CC(=O)CF + [H][H] → CC(C)CC(O)CF | -71 | -32 | 5.7 |
| CC(C)(Cl)CC(O)CF + Cl → CC(C)CC(O)CF + ClCl | 137 | 133 | -23.3 |
| CC(C)(Cl)CC(O)CN + Cl → CC(C)CC(O)CN + ClCl | 140 | 135 | -23.7 |
| CCC + CCC(O)CN → CC(C)CC(O)CN + C | -17 | -10 | 1.7 |
| CC + CCCC(O)CN → CC(C)CC(O)CN + C | -17 | -12 | 2.2 |
| CC(C)CC(O)C(N)Cl + Cl → CC(C)CC(O)CN + ClCl | 146 | 142 | -24.9 |
| CC(C)CC=CN + O → CC(C)CC(O)CN | -34 | 14 | -2.5 |
| CC(C)CC(=O)CN + [H][H] → CC(C)CC(O)CN | -64 | -24 | 4.2 |
| CC(C)C=CCN + O → CC(C)CC(O)CN | -54 | -4 | 0.8 |
| CC + CCCC(O)CS → CC(C)CC(O)CS + C | -19 | -15 | 2.6 |
| CC(C)CC(=O)CS + [H][H] → CC(C)CC(O)CS | -66 | -28 | 4.9 |
| CC(C)(Cl)CC(O)CS + Cl → CC(C)CC(O)CS + ClCl | 138 | 134 | -23.4 |
| CC(C)CC(C)O + CS → CC(C)CC(O)CS + C | -23 | -13 | 2.3 |
| CC(C)C=CCS + O → CC(C)CC(O)CS | -49 | 1 | -0.2 |
| CC(C)CC(O)C(S)Cl + Cl → CC(C)CC(O)CS + ClCl | 116 | 112 | -19.5 |
| CC(C)CC=CS + O → CC(C)CC(O)CS | -46 | 3 | -0.6 |
| CC(O)CN=C=O + N#N → CC(O)CC(=O)N=[N+]=[N-] | 221 | 268 | -47.0 |
| CCC(=O)N=[N+]=[N-] + CCO → CC(O)CC(=O)N=[N+]=[N-] + C | -35 | -22 | 3.9 |
| CC=CC(=O)N=[N+]=[N-] + O → CC(O)CC(=O)N=[N+]=[N-] | -44 | 5 | -0.9 |
| C=CCC(=O)N=[N+]=[N-] + O → CC(O)CC(=O)N=[N+]=[N-] | -64 | -14 | 2.5 |
| CC(O)CC(=O)n1ccnn1 → CC(O)CC(=O)N=[N+]=[N-] + C#C | 250 | 197 | -34.6 |
| CC(O)C(Cl)C(=O)N=[N+]=[N-] + Cl → CC(O)CC(=O)N=[N+]=[N-] + ClCl | 102 | 101 | -17.6 |
| [N-]=[N+]=NC(=O)CC(O)CCl + Cl → CC(O)CC(=O)N=[N+]=[N-] + ClCl | 116 | 114 | -19.9 |
| CC(=O)CC(=O)N=[N+]=[N-] + [H][H] → CC(O)CC(=O)N=[N+]=[N-] | -77 | -36 | 6.2 |
| CCC(=O)OO + CCO → CC(O)CC(=O)OO + C | -34 | -22 | 3.8 |
| CC(=O)CC(=O)OO + [H][H] → CC(O)CC(=O)OO | -77 | -37 | 6.5 |
| CC=CC(=O)OO + O → CC(O)CC(=O)OO | -43 | 6 | -1.0 |
| CC(O)CC(=O)O + CS(C)=O → CC(O)CC(=O)OO + CSC | 202 | 202 | -35.4 |
| CC(O)CC(=O)O + O → CC(O)CC(=O)OO + [H][H] | 330 | 341 | -59.7 |
| CC(O)C(Cl)C(=O)OO + Cl → CC(O)CC(=O)OO + ClCl | 97 | 95 | -16.7 |
| CC(=O)OO + CC(C)O → CC(O)CC(=O)OO + C | -16 | -3 | 0.6 |
| C=CCC(=O)OO + O → CC(O)CC(=O)OO | -63 | -13 | 2.3 |
| CC(O)CCO + N#N → CC(O)CC=[N+]=[N-] + O | 243 | 238 | -41.6 |
| CC(O)C(Cl)C=[N+]=[N-] + Cl → CC(O)CC=[N+]=[N-] + ClCl | 132 | 128 | -22.5 |
| CCC=[N+]=[N-] + CCO → CC(O)CC=[N+]=[N-] + C | -34 | -23 | 4.0 |
| CC(O)(Cl)CC=[N+]=[N-] + Cl → CC(O)CC=[N+]=[N-] + ClCl | 146 | 142 | -24.8 |
| CC(=O)CC=[N+]=[N-] + [H][H] → CC(O)CC=[N+]=[N-] | -65 | -24 | 4.3 |
| C=CCC=[N+]=[N-] + O → CC(O)CC=[N+]=[N-] | -58 | -9 | 1.5 |
| C=[N+]=[N-] + CCC(C)O → CC(O)CC=[N+]=[N-] + C | -16 | -11 | 1.8 |
| CC=CC=[N+]=[N-] + O → CC(O)CC=[N+]=[N-] | -27 | 20 | -3.5 |
| CC(=O)COS(C)(=O)=O + [H][H] → CC(O)COS(C)(=O)=O | -72 | -33 | 5.7 |
| CCO + CCOS(C)(=O)=O → CC(O)COS(C)(=O)=O + C | -33 | -18 | 3.2 |
| CC(O)C(Cl)OS(C)(=O)=O + Cl → CC(O)COS(C)(=O)=O + ClCl | 125 | 122 | -21.4 |
| CC(O)CO + CS(=O)(=O)O → CC(O)COS(C)(=O)=O + O | -20 | -11 | 2.0 |
| CC(O)CN + CS(=O)(=O)O → CC(O)COS(C)(=O)=O + N | -3 | 4 | -0.7 |
| CC(O)(Cl)COS(C)(=O)=O + Cl → CC(O)COS(C)(=O)=O + ClCl | 143 | 137 | -24.1 |
| CC + CS(=O)(=O)OCCO → CC(O)COS(C)(=O)=O + C | -30 | -26 | 4.6 |
| CC=COS(C)(=O)=O + O → CC(O)COS(C)(=O)=O | -51 | 0 | 0.1 |